Electron affinities of radicals, calculated (isolated molecules, 298.15 K, ±1.6 kJ/mol)

radical: anion; electron affinity (kJ/mol)
- [NH]CCN: [NH-]CCN; 87